Bond dissociation enthalpies, computed (isolated molecules, 298.15 K, machine-learned potential, ±1.9 kJ/mol)

C=C(C)C(O)C=CCN:

bond	radicals formed	bond dissociation enthalpy (kJ/mol)
C-C	C=[C]C(O)C=CCN + methyl radical, [CH3]	421.6
C-C	C=[C]C + NCC=C[CH]O	310.8
C-O	C=C(C)[CH]C=CCN + hydroxyl radical, [OH]	309.1
C-C	C=C(C)[CH]O + [CH]=CCN	351.6
C-C	[CH]=CC(O)C(=C)C + [CH2]N	394.8
C-N	[CH2]C=CC(O)C(=C)C + amino radical, [NH2]	298.1
C-H	[CH]=C(C)C(O)C=CCN + hydrogen atom, [H]	467.4
C-H	[CH2]C(=C)C(O)C=CCN + hydrogen atom, [H]	373.8
C-H	C=C(C)[C](O)C=CCN + hydrogen atom, [H]	284.7
O-H	C=C(C)C([O])C=CCN + hydrogen atom, [H]	447.7
C-H	C=C(C)C(O)[C]=CCN + hydrogen atom, [H]	446.0
C-H	C=C(C)C(O)C=[C]CN + hydrogen atom, [H]	447.0
C-H	C=C(C)C(O)C=C[CH]N + hydrogen atom, [H]	325.7
N-H	C=C(C)C(O)C=CC[NH] + hydrogen atom, [H]	421.2

C=CC(O)B(O)O:

bond	radicals formed	bond dissociation enthalpy (kJ/mol)
C-C	vinyl radical, [CH]=C + O[CH]B(O)O	368.7
C-O	C=C[CH]B(O)O + hydroxyl radical, [OH]	323.4
C-B	C=C[CH]O + O[B]O	352.2
B-O	C=CC(O)[B]O + hydroxyl radical, [OH]	636.6
C-H	[CH]=CC(O)B(O)O + hydrogen atom, [H]	470.4
C-H	C=[C]C(O)B(O)O + hydrogen atom, [H]	458.5
C-H	C=C[C](O)B(O)O + hydrogen atom, [H]	320.7
O-H	C=CC([O])B(O)O + hydrogen atom, [H]	430.6
O-H	C=CC(O)B([O])O + hydrogen atom, [H]	490.3